Calculated positions (Å), relaxed molecules. Atoms in no particular order

atom x y z
H1 -0.047 2.561 0.314
H2 -2.150 1.435 -0.496
H3 -0.218 -1.922 -1.896
C4 1.039 1.127 -0.770
H5 1.449 -0.113 -2.463
F6 -3.838 0.650 1.105
H7 2.719 -2.056 1.392
H8 0.980 -1.962 0.994
C9 -0.053 1.591 -0.165
C10 1.933 -1.444 0.957
O11 3.603 -0.422 -0.759
O12 2.370 -2.486 -1.387
C13 1.084 -0.208 -1.434
C14 -1.335 0.829 -0.099
F15 -2.788 2.440 1.647
S16 2.409 -1.215 -0.727
C17 -1.294 -0.489 -0.797
C18 -2.763 1.106 1.764
F19 -2.895 0.796 3.039
H20 1.881 -0.478 1.451
H21 -2.210 -1.065 -0.789
O22 -1.623 0.573 1.313
H23 1.949 1.710 -0.790
C24 -0.205 -0.959 -1.405

Bonds of each atom but hydrogen, with their lengths:
C4: C9 1.332, C13 1.492, H23 1.081
F6: C18 1.341
C9: H1 1.082, C4 1.332, C14 1.493
C10: H7 1.087, H8 1.085, S16 1.765, H20 1.086
O11: S16 1.434
O12: S16 1.433
C13: C4 1.492, H5 1.096, S16 1.808, C24 1.492
C14: H2 1.090, C9 1.493, C17 1.492, O22 1.464
F15: C18 1.339
S16: C10 1.765, O11 1.434, O12 1.433, C13 1.808
C17: C14 1.492, H21 1.082, C24 1.333
C18: F6 1.341, F15 1.339, F19 1.319, O22 1.337
F19: C18 1.319
O22: C14 1.464, C18 1.337
C24: H3 1.081, C13 1.492, C17 1.333

Double bonds: C4=C9, O11=S16, O12=S16, C17=C24

SMILES: CS(=O)(=O)[C@H]1C=C[C@@H](OC(F)(F)F)C=C1

Atoms in the order of the SMILES: C10, S16, O12, O11, C13, C24, C17, C14, O22, C18, F15, F6, F19, C9, C4

---

atom x y z
H1 0.071 0.998 1.400
H2 -0.822 -0.452 1.864
C3 0.593 -0.783 0.300
C4 0.158 -0.076 1.568
H5 -0.494 1.072 -2.450
C6 -0.214 -0.483 -0.922
O7 1.519 -1.553 0.262
C8 -0.335 0.903 -1.394
H9 0.153 1.698 -0.846
F10 1.059 -0.305 2.570
O11 -1.412 0.268 -0.713
H12 -0.275 -1.289 -1.641

Bonds of each atom but hydrogen, with their lengths:
C3: C4 1.516, C6 1.495, O7 1.205
C4: H1 1.091, H2 1.091, C3 1.516, F10 1.367
C6: C3 1.495, C8 1.469, O11 1.429, H12 1.082
O7: C3 1.205
C8: H5 1.081, C6 1.469, H9 1.082, O11 1.424
F10: C4 1.367
O11: C6 1.429, C8 1.424

Double bond: C3=O7

SMILES: O=C(CF)[C@@H]1CO1

Atoms in the order of the SMILES: O7, C3, C4, F10, C6, C8, O11

---

atom x y z
C1 -0.315 1.141 0.216
C2 -1.463 2.638 1.705
H3 1.139 4.189 0.198
H4 -0.673 4.637 1.821
C5 0.680 -0.380 -1.301
C6 -0.573 3.659 1.374
H7 1.697 -0.265 -0.919
O8 2.119 -2.530 0.122
H9 1.252 -2.020 -2.544
H10 -0.105 -3.824 1.365
H11 1.383 1.975 -0.824
S12 0.940 -3.042 -0.514
H13 -2.260 2.823 2.412
C14 -0.383 -3.054 0.647
H15 -1.301 -3.324 0.135
O16 0.971 -4.309 -1.177
C17 0.582 2.149 -0.122
C18 0.441 3.406 0.463
H19 0.528 0.288 -2.153
C20 -1.339 1.384 1.130
O21 -0.271 -0.127 -0.295
Cl22 -1.086 -2.114 -2.450
H23 -2.026 0.585 1.369
C24 0.516 -1.808 -1.768
H25 -0.453 -2.080 1.115

Bonds of each atom but hydrogen, with their lengths:
C1: C17 1.391, C20 1.394, O21 1.368
C2: C6 1.394, H13 1.081, C20 1.385
C5: H7 1.092, H19 1.093, O21 1.407, C24 1.511
C6: C2 1.394, H4 1.080, C18 1.386
O8: S12 1.434
S12: O8 1.434, C14 1.760, O16 1.430, C24 1.810
C14: H10 1.089, S12 1.760, H15 1.085, H25 1.083
O16: S12 1.430
C17: C1 1.391, H11 1.079, C18 1.394
C18: H3 1.082, C6 1.386, C17 1.394
C20: C1 1.394, C2 1.385, H23 1.081
O21: C1 1.368, C5 1.407
Cl22: C24 1.768
C24: C5 1.511, H9 1.090, S12 1.810, Cl22 1.768

Double bonds: O8=S12, S12=O16
Aromatic bonds: C1:C17, C1:C20, C2:C6, C2:C20, C6:C18, C17:C18

SMILES: CS(=O)(=O)[C@@H](Cl)COc1ccccc1

Atoms in the order of the SMILES: C14, S12, O16, O8, C24, Cl22, C5, O21, C1, C17, C18, C6, C2, C20